Geometry (calculated, isolated molecules, Å, at the energy minimum)

20
C5H11NO2S
H 0.820 -0.455 -2.399
H 1.845 -0.729 -0.986
H -0.130 4.013 0.502
O 0.240 -1.149 1.371
S -1.656 2.210 0.569
H 0.877 -2.615 0.416
H -1.021 0.774 2.393
N -0.124 -0.115 -0.615
H -0.614 0.656 -1.041
C 0.844 -0.876 -1.396
C -0.095 3.024 0.951
H -0.515 -2.529 -1.552
H 0.025 3.123 2.027
H -2.291 0.096 1.388
H 1.032 -2.769 -2.369
C -1.340 0.627 1.363
C -0.319 -0.287 0.701
C 0.566 -2.375 -1.466
O 1.112 -3.097 -0.391
H 0.745 2.472 0.532

Structure: CSCC(=O)NCCO